Calculated heats of reaction (gas phase, 298.15 K, ±3 kJ/mol):

reaction,reaction enthalpy (kJ/mol)
CC(C)(C)C(Cl)NC(=O)CS + hydrogen chloride (Cl) -> CC(C)(C)CNC(=O)CS + chlorine (ClCl),128.3
O=[N+]([O-])c1csc(S(=O)(=O)CCl)n1 + hydrogen chloride (Cl) -> CS(=O)(=O)c1nc([N+](=O)[O-])cs1 + chlorine (ClCl),93.4
CC(CCl)c1cccc(NCBr)c1 + hydrogen chloride (Cl) -> CC(C)c1cccc(NCBr)c1 + chlorine (ClCl),119.6